A relaxed molecule, calculated positions (Å). Atoms in the order of the SMILES, hydrogens last

# NC(=O)CC(=O)C[C@H](O)c1ccncc1

N1: at (2.22, 0.12, 0.93)
C2: at (2.19, 0.07, -0.43)
O3: at (2.39, -0.94, -1.07)
C4: at (1.85, 1.40, -1.10)
C5: at (0.36, 1.61, -0.97)
O6: at (-0.09, 2.43, -0.18)
C7: at (-0.55, 0.73, -1.80)
C8: at (-1.75, 0.23, -0.98)
O9: at (-2.60, 1.29, -0.61)
C10: at (-1.27, -0.59, 0.20)
C11: at (-0.59, -1.79, -0.01)
C12: at (-0.08, -2.48, 1.08)
N13: at (-0.20, -2.06, 2.34)
C14: at (-0.88, -0.93, 2.53)
C15: at (-1.43, -0.17, 1.51)
H16: at (2.23, -0.75, 1.43)
H17: at (1.85, 0.93, 1.41)
H18: at (2.36, 2.23, -0.62)
H19: at (2.14, 1.31, -2.14)
H20: at (-0.92, 1.33, -2.64)
H21: at (0.02, -0.10, -2.20)
H22: at (-2.34, -0.42, -1.63)
H23: at (-2.03, 1.99, -0.27)
H24: at (-0.43, -2.18, -1.01)
H25: at (0.47, -3.40, 0.93)
H26: at (-0.98, -0.61, 3.56)
H27: at (-1.97, 0.74, 1.73)